**Calculated electron affinities of radicals (isolated molecules, 298.15 K, ±2 kJ/mol)**

| radical | anion | electron affinity (kJ/mol) |
| --- | --- | --- |
| [CH2]C(=O)NC=CCC(F)(F)F | [CH2-]C(=O)NC=CCC(F)(F)F | 203.9 |
| CC(=O)[N]C=CCC(F)(F)F | CC(=O)[N-]C=CCC(F)(F)F | 269.2 |